## Conformers (calculated, isolated molecules, atoms numbered as in the SMILES, hydrogens last, machine-learned potential, ±0.1 kcal/mol)

### CN(C)c1cccc(S(=O)(=O)NCC(F)(F)F)c1

| conformer | shape | energy above the lowest (kcal/mol) |
| --- | --- | --- |
| 1 | C1-N2-C4-C5 17°; C7-C8-S9-O10 -157°; C8-S9-N12-C13 -64°; S9-N12-C13-C14 -162°; N12-C13-C14-F15 64° | 0.00 |
| 2 | C1-N2-C4-C5 165°; C7-C8-S9-O10 167°; C8-S9-N12-C13 -62°; S9-N12-C13-C14 -159°; N12-C13-C14-F15 -56° | 0.08 |
| 3 | C1-N2-C4-C5 -17°; C7-C8-S9-O10 -35°; C8-S9-N12-C13 79°; S9-N12-C13-C14 -107°; N12-C13-C14-F15 -175° | 0.19 |
| 4 | C1-N2-C4-C5 -17°; C7-C8-S9-O10 149°; C8-S9-N12-C13 73°; S9-N12-C13-C14 -110°; N12-C13-C14-F15 64° | 0.38 |
| 5 | C1-N2-C4-C5 -167°; C7-C8-S9-O10 7°; C8-S9-N12-C13 81°; S9-N12-C13-C14 -162°; N12-C13-C14-F15 -176° | 0.75 |

### COc1cc(/C=N/O)n(CNc2cccnc2)c1S(C)(=O)=O

| conformer | shape | energy above the lowest (kcal/mol) |
| --- | --- | --- |
| 1 | C1-O2-C3-C4 -5°; C4-C5-C6-N7 -173°; C6-N7-O8-H28 180°; C5-N9-C10-N11 -68°; N9-C10-N11-C12 -61°; hydrogen bond N11-H···N7 2.16 Å | 0.00 |
| 2 | C1-O2-C3-C4 -7°; C4-C5-C6-N7 10°; C6-N7-O8-H28 -176°; C5-N9-C10-N11 103°; N9-C10-N11-C12 -50°; hydrogen bond N11-H···O22 2.25 Å | 1.18 |
| 3 | C1-O2-C3-C4 -4°; C4-C5-C6-N7 -17°; C6-N7-O8-H28 180°; C5-N9-C10-N11 -113°; N9-C10-N11-C12 53°; hydrogen bond N11-H···O21 2.07 Å | 1.40 |
| 4 | C1-O2-C3-C4 3°; C4-C5-C6-N7 171°; C6-N7-O8-H28 178°; C5-N9-C10-N11 -46°; N9-C10-N11-C12 -52°; hydrogen bond N11-H···N7 2.13 Å | 1.96 |

### CC(=O)CCC(=N)[S@](C)=O

| conformer | shape | energy above the lowest (kcal/mol) |
| --- | --- | --- |
| 1 | C1-C2-C4-C5 164°; C2-C4-C5-C6 -67°; C4-C5-C6-N7 -27°; C5-C6-S8-C9 -77°; hydrogen bond N7-H···O10 2.09 Å | 0.00 |
| 2 | C1-C2-C4-C5 -156°; C2-C4-C5-C6 66°; C4-C5-C6-N7 14°; C5-C6-S8-C9 -68°; hydrogen bond N7-H···O10 2.09 Å | 1.52 |
| 3 | C1-C2-C4-C5 -177°; C2-C4-C5-C6 -176°; C4-C5-C6-N7 14°; C5-C6-S8-C9 -68°; hydrogen bond N7-H···O10 2.08 Å | 2.05 |

### Cc1ccc2cccc(CN)c2c1

| conformer | shape | energy above the lowest (kcal/mol) |
| --- | --- | --- |
| 1 | C8-C9-C10-N11 -104°; C9-C10-N11-H24 -57° | 0.00 |
| 2 | C8-C9-C10-N11 1°; C9-C10-N11-H24 -61° | 0.58 |
| 3 | C8-C9-C10-N11 -100°; C9-C10-N11-H24 -173° | 1.17 |

### CSCc1ccc(Cl)cc1

| conformer | shape | energy above the lowest (kcal/mol) |
| --- | --- | --- |
| 1 | C1-S2-C3-C4 -61°; S2-C3-C4-C5 -69° | 0.00 |
| 2 | C1-S2-C3-C4 -180°; S2-C3-C4-C5 -89° | 1.08 |

### N#CCOC=O

| conformer | shape | energy above the lowest (kcal/mol) |
| --- | --- | --- |
| 1 | C2-C3-O4-C5 -79°; C3-O4-C5-O6 -1° | 0.00 |
| 2 | C2-C3-O4-C5 179°; C3-O4-C5-O6 0° | 0.02 |
| 3 | C2-C3-O4-C5 -76°; C3-O4-C5-O6 180° | 5.58 |
| 4 | C2-C3-O4-C5 180°; C3-O4-C5-O6 180° | 6.99 |